**Calculated enthalpies of homolysis (gas phase, 298.15 K, from a machine-learned potential, ±0.02 eV)**

FCC(Cl)Cl

| bond | radicals formed | enthalpy of homolysis (eV) |
| --- | --- | --- |
| C-Cl | FC[CH]Cl + [Cl] | 3.414 |
| C-C | [CH2]F + Cl[CH]Cl | 3.783 |
| C-H | FC[C](Cl)Cl + [H] | 4.129 |
| C-H | F[CH]C(Cl)Cl + [H] | 4.341 |
| C-F | [F] + [CH2]C(Cl)Cl | 4.813 |

COCC(=O)c1nc(Cl)c[nH]1

| bond | radicals formed | enthalpy of homolysis (eV) |
| --- | --- | --- |
| C-O | C[O] + [CH2]C(=O)c1nc(Cl)c[nH]1 | 3.297 |
| C-H | CO[CH]C(=O)c1nc(Cl)c[nH]1 + [H] | 3.548 |
| C-C | [CH2]OC + O=[C]c1nc(Cl)c[nH]1 | 3.642 |
| C-O | [CH3] + [O]CC(=O)c1nc(Cl)c[nH]1 | 3.679 |
| C-H | [CH2]OCC(=O)c1nc(Cl)c[nH]1 + [H] | 4.210 |
| N-H | COCC(=O)C1=NC(Cl)=C[N]1 + [H] | 4.290 |
| C-Cl | COCC(=O)c1n[c]c[nH]1 + [Cl] | 4.326 |
| C-C | COC[C]=O + Clc1c[nH][c]n1 | 4.601 |
| C-H | COCC(=O)c1nc(Cl)[c][nH]1 + [H] | 5.300 |

C=CC=C(C=O)[Si](C)(C)C

| bond | radicals formed | enthalpy of homolysis (eV) |
| --- | --- | --- |
| C-H | C=CC=C([C]=O)[Si](C)(C)C + [H] | 3.831 |
| C-C | C=CC=[C][Si](C)(C)C + [CH]=O | 3.901 |
| C-Si | C=CC=C(C=O)[Si](C)C + [CH3] | 3.977 |
| C-H | C=[C]C=C(C=O)[Si](C)(C)C + [H] | 4.210 |
| C-H | C=C[C]=C(C=O)[Si](C)(C)C + [H] | 4.218 |
| C-H | [CH2][Si](C)(C)C(C=O)=CC=C + [H] | 4.427 |
| C-Si | C=CC=[C]C=O + C[Si](C)C | 4.513 |
| C-H | [CH]=CC=C(C=O)[Si](C)(C)C + [H] | 4.859 |
| C-C | [CH]=C + [CH]=C(C=O)[Si](C)(C)C | 4.868 |

CC(=O)OC1CCC(=O)C(Br)C1

| bond | radicals formed | enthalpy of homolysis (eV) |
| --- | --- | --- |
| C-Br | CC(=O)OC1C[CH]C(=O)CC1 + [Br] | 2.639 |
| C-H | CC(=O)OC1CCC(=O)[C](Br)C1 + [H] | 3.872 |
| C-O | CC([O])=O + O=C1CC[CH]CC1Br | 3.903 |
| C-H | CC(=O)OC1C[CH]C(=O)C(Br)C1 + [H] | 3.998 |
| C-C | [CH3] + O=[C]OC1CCC(=O)C(Br)C1 | 4.105 |
| C-H | CC(=O)OC1[CH]C(Br)C(=O)CC1 + [H] | 4.178 |
| C-H | [CH2]C(=O)OC1CCC(=O)C(Br)C1 + [H] | 4.272 |
| C-H | CC(=O)O[C]1CCC(=O)C(Br)C1 + [H] | 4.343 |
| C-H | CC(=O)OC1[CH]CC(=O)C(Br)C1 + [H] | 4.351 |
| C-O | C[C]=O + [O]C1CCC(=O)C(Br)C1 | 4.372 |

CCc1cc(C(C)C)cc([N+](=O)[O-])c1

| bond | radicals formed | enthalpy of homolysis (eV) |
| --- | --- | --- |
| C-N | CCc1c[c]cc(C(C)C)c1 + O=[N+][O-] | 3.220 |
| C-C | C[CH]c1cc(CC)cc([N+](=O)[O-])c1 + [CH3] | 3.334 |
| C-C | [CH3] + [CH2]c1cc(C(C)C)cc([N+](=O)[O-])c1 | 3.387 |
| C-H | CCc1cc([C](C)C)cc([N+](=O)[O-])c1 + [H] | 3.764 |
| C-H | C[CH]c1cc(C(C)C)cc([N+](=O)[O-])c1 + [H] | 3.796 |
| C-H | [CH2]C(C)c1cc(CC)cc([N+](=O)[O-])c1 + [H] | 4.412 |
| C-H | [CH2]Cc1cc(C(C)C)cc([N+](=O)[O-])c1 + [H] | 4.416 |
| C-C | CCc1c[c]cc([N+](=O)[O-])c1 + C[CH]C | 4.421 |
| C-C | [CH2]C + CC(C)c1c[c]cc([N+](=O)[O-])c1 | 4.477 |
| C-H | CCc1[c]c(C(C)C)cc([N+](=O)[O-])c1 + [H] | 4.878 |
| C-H | CCc1cc(C(C)C)[c]c([N+](=O)[O-])c1 + [H] | 4.987 |
| C-H | CCc1[c]c([N+](=O)[O-])cc(C(C)C)c1 + [H] | 5.010 |